Reaction thermochemistry, calculated (isolated molecules, 298.15 K, machine-learned potential, ±4 kJ/mol):

reaction,type,ΔH (kJ/mol)
OCc1cnc(-c2ccccc2)cn1 + O[N+](=O)[O-] ⇌ O=[N+]([O-])c1nc(-c2ccccc2)cnc1CO + O,nitration of the aromatic ring with nitric acid,-108.4